Bonds broken and formed, computed (gas phase, 298.15 K, bond dissociation enthalpies in kJ/mol, from a machine-learned potential, ±2 kJ/mol)

C=CC(O)C(=O)OCCC + hydrogen ([H][H]) → C=CCC(=O)OCCC + water (O)
Broken: C-O in C=CC(O)C(=O)OCCC 323.6, H-H in hydrogen ([H][H]) 435.4
Formed: C-H in C=CCC(=O)OCCC 340.8, O-H in water (O) 496.4
ΔH = 759.0 - 837.2 = -78.2 kJ/mol

C#CC1CC(C(=O)O)CCC1SC + methane (C) → propyne (C#CC) + CSC1CCC(C(=O)O)CC1
Broken: C-C in C#CC1CC(C(=O)O)CCC1SC 513.6, C-H in methane (C) 438.0
Formed: C-C in propyne (C#CC) 528.0, C-H in CSC1CCC(C(=O)O)CC1 412.2
ΔH = 951.6 - 940.2 = 11.4 kJ/mol

NC(=O)C1CNC(=O)C1 + methane (C) → CNC(=O)C1CNC(=O)C1 + hydrogen ([H][H])
Broken: N-H in NC(=O)C1CNC(=O)C1 470.0, C-H in methane (C) 438.0
Formed: N-C in CNC(=O)C1CNC(=O)C1 396.3, H-H in hydrogen ([H][H]) 435.4
ΔH = 908.0 - 831.7 = 76.3 kJ/mol